Enthalpies of homolysis of NC(=O)CC(O)C(O)c1ccc(C(F)(F)F)cc1 (calculated, isolated molecules, 298.15 K, ±3 kJ/mol)

| bond | radicals formed | enthalpy of homolysis (kJ/mol) |
| --- | --- | --- |
| C-F | NC(=O)CC(O)C(O)c1ccc([C](F)F)cc1 + [F] (fluorine atom) | 502.4 |
| C-H | NC(=O)CC(O)C(O)c1[c]cc(C(F)(F)F)cc1 + [H] (hydrogen atom) | 479.9 |
| N-H | [NH]C(=O)CC(O)C(O)c1ccc(C(F)(F)F)cc1 + [H] (hydrogen atom) | 479.3 |
| C-H | NC(=O)CC(O)C(O)c1c[c]c(C(F)(F)F)cc1 + [H] (hydrogen atom) | 477.0 |
| C-C | NC(=O)CC(O)C(O)c1cc[c]cc1 + F[C](F)F | 464.2 |
| O-H | NC(=O)CC([O])C(O)c1ccc(C(F)(F)F)cc1 + [H] (hydrogen atom) | 463.9 |
| O-H | NC(=O)CC(O)C([O])c1ccc(C(F)(F)F)cc1 + [H] (hydrogen atom) | 454.6 |
| C-N | [NH2] (amino radical) + O=[C]CC(O)C(O)c1ccc(C(F)(F)F)cc1 | 426.4 |
| C-C | NC(=O)CC(O)[CH]O + FC(F)(F)c1cc[c]cc1 | 423.9 |
| C-O | NC(=O)C[CH]C(O)c1ccc(C(F)(F)F)cc1 + [OH] (hydroxyl radical) | 413.1 |
| C-H | NC(=O)[CH]C(O)C(O)c1ccc(C(F)(F)F)cc1 + [H] (hydrogen atom) | 404.4 |
| C-H | NC(=O)C[C](O)C(O)c1ccc(C(F)(F)F)cc1 + [H] (hydrogen atom) | 395.0 |
| C-C | N[C]=O + [CH2]C(O)C(O)c1ccc(C(F)(F)F)cc1 | 385.8 |
| C-C | [CH2]C(N)=O + O[CH]C(O)c1ccc(C(F)(F)F)cc1 | 373.5 |
| C-O | NC(=O)CC(O)[CH]c1ccc(C(F)(F)F)cc1 + [OH] (hydroxyl radical) | 367.1 |
| C-H | NC(=O)CC(O)[C](O)c1ccc(C(F)(F)F)cc1 + [H] (hydrogen atom) | 346.7 |
| C-C | NC(=O)C[CH]O + O[CH]c1ccc(C(F)(F)F)cc1 | 309.3 |